Distorted molecules: calculated positions (bohr) and forces (hartree/bohr, ±0.00018); atoms in the order of the SMILES, hydrogens last

C=C[C@@H](CC#N)C[C@H](C=C)CO:

Energy above the relaxed shape: 0.2277 hartree

atom x y z Fx Fy Fz
C1 -3.910 2.247 3.208 0.0553 0.0137 -0.0053
C2 -3.503 0.387 1.283 0.2144 0.1124 0.3046
C3 -1.589 -1.382 1.738 0.1012 -0.0311 0.0474
C4 -2.376 -4.041 2.548 -0.1241 0.0643 -0.0136
C5 -0.621 -5.845 3.002 0.1261 -0.1225 0.0073
N6 0.998 -7.456 3.177 -0.0712 0.0716 -0.0036
C7 -0.068 -1.607 -0.601 0.0531 -0.0042 -0.0447
C8 1.128 1.028 -1.530 0.0459 -0.0786 0.0992
C9 2.496 0.705 -3.755 -0.0193 0.0464 -0.1039
C10 2.031 2.267 -5.799 0.0751 -0.0499 -0.0295
C11 3.235 1.675 0.497 -0.0590 0.1039 -0.0487
O12 4.121 4.365 -0.101 0.0225 -0.0521 -0.0789
H13 -2.359 2.894 4.917 -0.0429 -0.0317 -0.0524
H14 -5.243 3.842 2.973 0.0001 -0.0192 -0.0014
H15 -4.806 0.318 0.394 -0.2821 -0.0303 -0.2244
H16 -0.191 -0.714 3.391 -0.0335 -0.0071 -0.0348
H17 -3.683 -3.787 4.210 0.0152 -0.0048 -0.0088
H18 -3.834 -4.467 1.011 0.0218 -0.0146 0.0163
H19 -1.402 -2.130 -2.150 0.0136 -0.0083 0.0073
H20 1.713 -3.107 -0.430 -0.0504 0.0352 -0.0062
H21 -0.027 2.520 -1.389 -0.0514 0.0506 -0.0061
H22 3.730 -0.837 -3.903 0.0185 -0.0181 -0.0036
H23 0.907 3.838 -5.855 -0.0369 0.0338 0.0149
H24 3.133 2.264 -7.753 -0.0184 -0.0137 0.0468
H25 2.445 2.021 2.252 -0.0164 -0.0008 0.0366
H26 4.542 0.332 0.544 0.0658 -0.0512 -0.0003
H27 4.666 4.239 -2.144 -0.0229 0.0064 0.0858

CS[C@@H]1C=C[C@H](CF)C=C1:

Energy above the relaxed shape: 0.0073 hartree

atom x y z Fx Fy Fz
C1 0.182 1.347 4.363 -0.0335 0.0068 0.0089
S2 2.573 -0.908 4.438 0.0261 -0.0159 -0.0027
C3 2.605 -2.051 1.105 -0.0018 0.0208 0.0141
C4 3.285 0.052 -0.618 0.0027 0.0199 -0.0065
C5 1.670 0.992 -2.339 0.0107 -0.0065 0.0003
C6 -0.880 -0.082 -2.816 -0.0186 0.0057 0.0108
C7 -2.892 1.974 -2.416 -0.0040 0.0040 -0.0056
F8 -5.277 1.089 -3.175 0.0101 0.0009 0.0029
C9 -1.456 -2.303 -1.198 0.0285 0.0021 0.0146
C10 0.145 -3.192 0.558 -0.0219 -0.0202 -0.0052
H11 0.490 2.876 3.031 0.0028 0.0011 -0.0014
H12 -1.635 0.390 3.931 0.0080 0.0097 0.0020
H13 0.048 2.134 6.300 0.0011 -0.0039 -0.0118
H14 4.097 -3.402 1.167 0.0112 -0.0136 0.0015
H15 5.122 1.009 -0.336 -0.0114 -0.0103 -0.0018
H16 2.243 2.526 -3.559 0.0022 0.0032 0.0012
H17 -1.156 -0.674 -4.751 0.0052 0.0005 -0.0110
H18 -2.465 3.623 -3.603 -0.0014 -0.0034 0.0042
H19 -3.065 2.550 -0.433 0.0024 -0.0024 -0.0042
H20 -3.189 -3.206 -1.513 -0.0230 -0.0116 -0.0027
H21 -0.399 -4.874 1.680 0.0047 0.0130 -0.0076